## Conformers (computed, gas phase, atoms numbered as in the SMILES, hydrogens last, machine-learned potential, ±0.1 kcal/mol)

### O=[N+]([O-])c1cccc(/C=C\CF)c1

| conformer | shape | energy above the lowest (kcal/mol) |
| --- | --- | --- |
| 1 | O1-N2-C4-C5 -179°; C7-C8-C9-C10 -38°; C9-C10-C11-F12 93° | 0.00 |
| 2 | O1-N2-C4-C5 -1°; C7-C8-C9-C10 146°; C9-C10-C11-F12 -145° | 0.14 |
| 3 | O1-N2-C4-C5 -2°; C7-C8-C9-C10 36°; C9-C10-C11-F12 143° | 0.44 |
| 4 | O1-N2-C4-C5 179°; C7-C8-C9-C10 144°; C9-C10-C11-F12 93° | 0.56 |
| 5 | O1-N2-C4-C5 -2°; C7-C8-C9-C10 149°; C9-C10-C11-F12 -34° | 2.46 |

### C[C@@H]1[C@@H](CSc2cccc(N(C)C)c2)CO[C@@H]2C[C@@H]12

| conformer | shape | energy above the lowest (kcal/mol) |
| --- | --- | --- |
| 1 | C2-C3-C4-S5 -170°; C3-C4-S5-C6 55°; C4-S5-C6-C7 62°; C9-C10-N11-C12 -164°; C1 on C2 equatorial; C4 on C3 equatorial; C18 on C17 equatorial; C18 on C19 equatorial | 0.00 |
| 2 | C2-C3-C4-S5 59°; C3-C4-S5-C6 -93°; C4-S5-C6-C7 -60°; C9-C10-N11-C12 -15°; C1 on C2 equatorial; C4 on C3 equatorial; C18 on C17 equatorial; C18 on C19 equatorial | 0.31 |
| 3 | C2-C3-C4-S5 60°; C3-C4-S5-C6 -93°; C4-S5-C6-C7 123°; C9-C10-N11-C12 166°; C1 on C2 equatorial; C4 on C3 equatorial; C18 on C17 equatorial; C18 on C19 equatorial | 0.41 |
| 4 | C2-C3-C4-S5 60°; C3-C4-S5-C6 -92°; C4-S5-C6-C7 123°; C9-C10-N11-C12 -17°; C1 on C2 equatorial; C4 on C3 equatorial; C18 on C17 equatorial; C18 on C19 equatorial | 0.47 |
| 5 | C2-C3-C4-S5 60°; C3-C4-S5-C6 -169°; C4-S5-C6-C7 171°; C9-C10-N11-C12 16°; C1 on C2 equatorial; C4 on C3 equatorial; C18 on C17 equatorial; C18 on C19 equatorial | 1.49 |

### C[C@@H]1[C@@H](CSc2cccc(N(C)C)c2)CO[C@@H]2C[C@H]12

| conformer | shape | energy above the lowest (kcal/mol) |
| --- | --- | --- |
| 1 | C2-C3-C4-S5 -170°; C3-C4-S5-C6 60°; C4-S5-C6-C7 74°; C9-C10-N11-C12 -164° | 0.00 |
| 2 | C2-C3-C4-S5 -172°; C3-C4-S5-C6 61°; C4-S5-C6-C7 82°; C9-C10-N11-C12 -18° | 0.00 |
| 3 | C2-C3-C4-S5 -170°; C3-C4-S5-C6 72°; C4-S5-C6-C7 11°; C9-C10-N11-C12 -165° | 0.63 |
| 4 | C2-C3-C4-S5 -170°; C3-C4-S5-C6 61°; C4-S5-C6-C7 -135°; C9-C10-N11-C12 2° | 0.80 |
| 5 | C2-C3-C4-S5 56°; C3-C4-S5-C6 79°; C4-S5-C6-C7 58°; C9-C10-N11-C12 -162° | 1.27 |

### C[C@@H]1[C@@H](CSc2cccc(N(C)C)c2)CO[C@H]2C[C@H]12

| conformer | shape | energy above the lowest (kcal/mol) |
| --- | --- | --- |
| 1 | C2-C3-C4-S5 -166°; C3-C4-S5-C6 59°; C4-S5-C6-C7 71°; C9-C10-N11-C12 -18° | 0.00 |
| 2 | C2-C3-C4-S5 -165°; C3-C4-S5-C6 62°; C4-S5-C6-C7 77°; C9-C10-N11-C12 165° | 0.14 |
| 3 | C2-C3-C4-S5 -165°; C3-C4-S5-C6 62°; C4-S5-C6-C7 74°; C9-C10-N11-C12 166° | 0.15 |
| 4 | C2-C3-C4-S5 -162°; C3-C4-S5-C6 58°; C4-S5-C6-C7 -121°; C9-C10-N11-C12 -164° | 0.34 |
| 5 | C2-C3-C4-S5 -61°; C3-C4-S5-C6 -63°; C4-S5-C6-C7 154°; C9-C10-N11-C12 -17° | 0.48 |